Conformers, calculated (gas phase, atoms numbered as in the SMILES, hydrogens last, ±0.4 kJ/mol):

C=C[C@@H]1C[C@@H]2S[C@@H]2CC[C@]1(C(=O)O)[C@@H](Oc1cnns1)SCO

conformer: shape | energy above the lowest (kJ/mol)
1: C1-C2-C3-C4 -104°; C9-C10-C11-O12 3°; C10-C11-O13-H36 -179°; C9-C10-C14-O15 -49°; C10-C14-O15-C16 -149° | 0.0
2: C1-C2-C3-C4 16°; C9-C10-C11-O12 -135°; C10-C11-O13-H36 178°; C9-C10-C14-O15 -73°; C10-C14-O15-C16 -150° | 0.9
3: C1-C2-C3-C4 24°; C9-C10-C11-O12 16°; C10-C11-O13-H36 169°; C9-C10-C14-O15 -70°; C10-C14-O15-C16 -157° | 1.2
4: C1-C2-C3-C4 22°; C9-C10-C11-O12 9°; C10-C11-O13-H36 178°; C9-C10-C14-O15 -58°; C10-C14-O15-C16 -154° | 4.1
5: C1-C2-C3-C4 4°; C9-C10-C11-O12 111°; C10-C11-O13-H36 -180°; C9-C10-C14-O15 26°; C10-C14-O15-C16 -109° | 5.2

C=C[C@@H]1C[C@@H]2S[C@H]2CC[C@@]1(C(=O)O)[C@H](Oc1cnns1)SCO

1: C1-C2-C3-C4 -112°; C9-C10-C11-O12 1°; C10-C11-O13-H36 -177°; C9-C10-C14-O15 62°; C10-C14-O15-C16 153° | 0.0
2: C1-C2-C3-C4 -113°; C9-C10-C11-O12 20°; C10-C11-O13-H36 -180°; C9-C10-C14-O15 61°; C10-C14-O15-C16 157° | 2.2
3: C1-C2-C3-C4 25°; C9-C10-C11-O12 176°; C10-C11-O13-H36 177°; C9-C10-C14-O15 60°; C10-C14-O15-C16 154°; hydrogen bond O23-H···O12 2.10 Å | 2.4
4: C1-C2-C3-C4 21°; C9-C10-C11-O12 4°; C10-C11-O13-H36 -175°; C9-C10-C14-O15 62°; C10-C14-O15-C16 152° | 13.0